**Computed reaction enthalpies from bond strengths (isolated molecules, 298.15 K, bond dissociation enthalpies in kJ/mol, from a machine-learned potential, ±2 kJ/mol)**

CCC1CCCC1CC + methane, C → propane, CCC + ethylcyclopentane, CCC1CCCC1
Broken: C-C in CCC1CCCC1CC 357, C-H in methane, C 438
Formed: C-C in propane, CCC 372, C-H in ethylcyclopentane, CCC1CCCC1 403
ΔH = 795 - 775 = 20 kJ/mol